Bond dissociation enthalpies (calculated, isolated molecules, 298.15 K, some bonds left out, ±0.5 kcal/mol)

CSCOc1nnno1

| bond | radicals formed | bond dissociation enthalpy (kcal/mol) |
| --- | --- | --- |
| C-H | CS[CH]Oc1nnno1 + [H] | 96.3 |
| C-H | [CH2]SCOc1nnno1 + [H] | 95.7 |
| C-S | [CH3] + [S]COc1nnno1 | 74.5 |
| C-S | C[S] + [CH2]Oc1nnno1 | 74.3 |
| C-O | [CH2]SC + [O]c1nnno1 | 68.2 |

CSC[Si](C)(C)C1CCCNC1

| bond | radicals formed | bond dissociation enthalpy (kcal/mol) |
| --- | --- | --- |
| C-H | [CH2][Si](C)(CSC)C1CCCNC1 + [H] | 101.3 |
| C-H | CSC[Si](C)(C)C1C[CH]CNC1 + [H] | 99.7 |
| C-H | CSC[Si](C)(C)C1[CH]CCNC1 + [H] | 98.1 |
| N-H | CSC[Si](C)(C)C1CCC[N]C1 + [H] | 94.3 |
| C-H | [CH2]SC[Si](C)(C)C1CCCNC1 + [H] | 93.7 |
| C-H | CSC[Si](C)(C)[C]1CCCNC1 + [H] | 93.7 |
| C-Si | CSC[Si](C)C1CCCNC1 + [CH3] | 92.6 |
| C-H | CSC[Si](C)(C)C1[CH]NCCC1 + [H] | 92.3 |
| C-H | CSC[Si](C)(C)C1CC[CH]NC1 + [H] | 91.6 |
| C-H | CS[CH][Si](C)(C)C1CCCNC1 + [H] | 88.7 |
| C-Si | CSC[Si](C)C + [CH]1CCCNC1 | 88.6 |
| C-Si | [CH2]SC + C[Si](C)C1CCCNC1 | 84.0 |
| C-S | C[S] + [CH2][Si](C)(C)C1CCCNC1 | 72.2 |
| C-S | [CH3] + C[Si](C)(C[S])C1CCCNC1 | 70.4 |

CSCc1ccccn1

| bond | radicals formed | bond dissociation enthalpy (kcal/mol) |
| --- | --- | --- |
| C-H | CSCc1cc[c]cn1 + [H] | 113.6 |
| C-H | CSCc1[c]cccn1 + [H] | 113.3 |
| C-H | CSCc1c[c]ccn1 + [H] | 112.0 |
| C-H | CSCc1ccc[c]n1 + [H] | 107.5 |
| C-H | [CH2]SCc1ccccn1 + [H] | 94.1 |
| C-C | [CH2]SC + [c]1ccccn1 | 92.3 |
| C-H | CS[CH]c1ccccn1 + [H] | 84.0 |
| C-S | [CH3] + [S]Cc1ccccn1 | 75.0 |
| C-S | C[S] + [CH2]c1ccccn1 | 62.8 |